## Bond lengths and angles, calculated (isolated molecules, atoms numbered as in the SMILES, hydrogens last)

### O=C(CO)COc1ccccc1

bond	length (Å)
O1=C2	1.212
C2-C3	1.508
C3-O4	1.398
C2-C5	1.516
C5-O6	1.409
O6-C7	1.370
C7:C8	1.391
C8:C9	1.395
C9:C10	1.386
C10:C11	1.394
C11:C12	1.385
C12:C7	1.394

angle	value (degrees)
O1-C2-C3	120.6
O1-C2-C5	120.7
C3-C2-C5	118.5
C2-C3-O4	111.0
C2-C5-O6	113.6
C5-O6-C7	117.0
O6-C7-C8	124.3
O6-C7-C12	115.3
C8-C7-C12	120.4
C7-C8-C9	119.1
C8-C9-C10	120.9
C9-C10-C11	119.3
C10-C11-C12	120.5
C11-C12-C7	119.8

### O=C(CO)Cc1ccc([N+](=O)[O-])cc1

bond	length (Å)
O1=C2	1.212
C2-C3	1.509
C3-O4	1.395
C2-C5	1.513
C5-C6	1.511
C6:C7	1.397
C7:C8	1.387
C8:C9	1.387
C9-N10	1.469
N10=O11	1.222
N10-O12	1.222
C9:C13	1.384
C13:C14	1.389
C14:C6	1.393

angle	value (degrees)
O1-C2-C3	120.2
O1-C2-C5	122.3
C3-C2-C5	117.5
C2-C3-O4	111.7
C2-C5-C6	109.4
C5-C6-C7	119.8
C5-C6-C14	120.8
C7-C6-C14	119.4
C6-C7-C8	120.6
C7-C8-C9	118.5
C8-C9-N10	118.9
C8-C9-C13	122.3
N10-C9-C13	118.8
C9-N10-O11	117.5

### O=C(COC(F)(F)F)[C@H](O)Cc1ccccc1

bond	length (Å)
O1=C2	1.210
C2-C3	1.511
C3-O4	1.432
O4-C5	1.341
C5-F6	1.334
C5-F7	1.339
C5-F8	1.317
C2-C9	1.517
C9-O10	1.402
C9-C11	1.541
C11-C12	1.505
C12:C13	1.395
C13:C14	1.392
C14:C15	1.389
C15:C16	1.391
C16:C17	1.390
C17:C12	1.397

angle	value (degrees)
O1-C2-C3	118.9
O1-C2-C9	120.6
C3-C2-C9	120.4
C2-C3-O4	109.3
C3-O4-C5	114.8
O4-C5-F6	112.5
O4-C5-F7	112.1
O4-C5-F8	108.2
F6-C5-F7	106.7
F6-C5-F8	108.8
F7-C5-F8	108.4
C2-C9-O10	109.0
C2-C9-C11	111.7
O10-C9-C11	110.9

### O=C(COC(F)(F)F)C(O)O

bond	length (Å)
O1=C2	1.206
C2-C3	1.514
C3-O4	1.430
O4-C5	1.342
C5-F6	1.334
C5-F7	1.341
C5-F8	1.317
C2-C9	1.530
C9-O10	1.411
C9-O11	1.378

angle	value (degrees)
O1-C2-C3	121.0
O1-C2-C9	120.3
C3-C2-C9	118.4
C2-C3-O4	112.8
C3-O4-C5	114.4
O4-C5-F6	112.5
O4-C5-F7	112.0
O4-C5-F8	108.4
F6-C5-F7	106.6
F6-C5-F8	108.7
F7-C5-F8	108.6
C2-C9-O10	102.3
C2-C9-O11	110.7
O10-C9-O11	113.8

### O=C(COC(F)(F)F)[C@H](O)OC(F)(F)F

bond	length (Å)
O1=C2	1.205
C2-C3	1.507
C3-O4	1.426
O4-C5	1.346
C5-F6	1.333
C5-F7	1.315
C5-F8	1.336
C2-C9	1.533
C9-O10	1.362
C9-O11	1.442
O11-C12	1.350
C12-F13	1.336
C12-F14	1.328
C12-F15	1.318

angle	value (degrees)
O1-C2-C3	121.6
O1-C2-C9	119.7
C3-C2-C9	118.6
C2-C3-O4	108.0
C3-O4-C5	114.9
O4-C5-F6	112.2
O4-C5-F7	108.1
O4-C5-F8	111.9
F6-C5-F7	108.8
F6-C5-F8	106.8
F7-C5-F8	108.9
C2-C9-O10	110.9
C2-C9-O11	101.6
O10-C9-O11	112.9

### O=C(COc1ccccc1)[C@H](O)C1CC1

bond	length (Å)
O1=C2	1.212
C2-C3	1.517
C3-O4	1.410
O4-C5	1.370
C5:C6	1.394
C6:C7	1.385
C7:C8	1.394
C8:C9	1.386
C9:C10	1.396
C2-C11	1.518
C11-O12	1.402
C11-C13	1.519
C13-C14	1.502
C14-C15	1.504
C10:C5	1.391
C15-C13	1.498

angle	value (degrees)
O1-C2-C3	120.3
O1-C2-C11	120.5
C3-C2-C11	119.0
C2-C3-O4	113.8
C3-O4-C5	117.0
O4-C5-C6	115.3
O4-C5-C10	124.3
C6-C5-C10	120.4
C5-C6-C7	119.8
C6-C7-C8	120.5
C7-C8-C9	119.3
C8-C9-C10	120.9
C9-C10-C5	119.1
C2-C11-O12	109.1